## Conformers of CC(C)/C(=C\B(O)O)C1CC1, computed (isolated molecules, atoms numbered as in the SMILES, hydrogens last, machine-learned potential, ±0.1 kcal/mol)

conformer: shape, ΔE (kcal/mol)
- 1: C1-C2-C4-C5 -131°; C4-C5-B6-O7 -6°; C5-B6-O7-H20 -180°; C5-B6-O8-H21 -1°; C2-C4-C9-C10 -105°, 0.00
- 2: C1-C2-C4-C5 -131°; C4-C5-B6-O7 -1°; C5-B6-O7-H20 -180°; C5-B6-O8-H21 180°; C2-C4-C9-C10 -104°, 2.96
- 3: C1-C2-C4-C5 140°; C4-C5-B6-O7 8°; C5-B6-O7-H20 179°; C5-B6-O8-H21 -179°; C2-C4-C9-C10 -87°, 3.30
- 4: C1-C2-C4-C5 -67°; C4-C5-B6-O7 4°; C5-B6-O7-H20 179°; C5-B6-O8-H21 180°; C2-C4-C9-C10 -157°, 5.76